**Enthalpies of isomers (computed, gas phase, 298.15 K)**

C10H20N2O2S (±0.03 eV):

isomer	ΔH relative to the lowest isomer listed (eV)
CN(CS(C)(=O)=O)[C@@]12CCCC[C@@H]1CN2	2.527
CC(=O)N[C@H]1CC[C@H](SCCNO)CC1	1.956
C[C@@H](CS(N)(=O)=O)[C@@]12CC[C@@H]1CCNC2	1.804
CS(=O)(=O)[C@@H]1CCCC[C@H]2NCNC[C@@H]12	1.637
C[C@@H]1NCC[C@H]2CNCC[C@]21S(C)(=O)=O	1.530
CSCNC(=O)[C@@H](CNC(C)=O)C(C)C	0.000

C11H13N5O6S (±0.014 eV):

isomer	ΔH relative to the lowest isomer listed (eV)
O=C[C@@H]1C[C@@](/C=N\O)(NO)C[C@@H](Sc2ncc([N+](=O)[O-])cn2)O1	0.225
O=C[C@@H]1C[C@@](/C=N\O)(NO)C[C@H](Sc2ncc([N+](=O)[O-])cn2)O1	0.121
O=C[C@@H]1C[C@@](/C=N/O)(NO)C[C@@H](Sc2ncc([N+](=O)[O-])cn2)O1	0.066
O=C[C@@H]1C[C@](/C=N/O)(NO)C[C@@H](Sc2ncc([N+](=O)[O-])cn2)O1	0.000

C18H35F2N3O (±0.015 eV):

isomer	ΔH relative to the lowest isomer listed (eV)
CNC[C@@H]1C[C@@H](C[C@@H](CC2CCCC2)OCC(F)F)CC[C@@H]1NN	0.066
CNC[C@@H]1C[C@@H](C[C@@H](CC2CCCC2)OCC(F)F)CC[C@H]1NN	0.004
CNC[C@@H]1C[C@H](C[C@@H](CC2CCCC2)OCC(F)F)CC[C@@H]1NN	0.000

C7H13NO3 (±0.02 eV):

isomer	ΔH relative to the lowest isomer listed (eV)
C[C@@H]1CCCOC[C@H]1[N+](=O)[O-]	2.971
CO[C@@H]1COCN[C@H]1C(C)=O	1.065
C=CCOC(=O)[C@@H](O)N(C)C	1.017
C=C[C@@H](O)C(=O)OCN(C)C	0.950
COC(=O)N1C[C@@H]1[C@@H](C)CO	0.922
NCCOC(=O)[C@@H](O)C1CC1	0.883
NC[C@@H](O)C(=O)OCC1CC1	0.833
CC(C)(C)N(C(=O)O)[C@@H]1CO1	0.518
O=C(O)N(CCO)C1CCC1	0.259
NC[C@H]1C[C@@](CO)(C(=O)O)C1	0.218
CO[C@@H]1CC[C@@H](C(=O)O)NC1	0.020
CO[C@@H]1CCNC[C@H]1C(=O)O	0.000

C4H4F4O2 (±0.009 eV):

isomer	ΔH relative to the lowest isomer listed (eV)
O/C(=C/F)COC(F)(F)F	0.107
O/C(=C\F)COC(F)(F)F	0.000

C6H12N2O3 (±0.009 eV):

isomer	ΔH relative to the lowest isomer listed (eV)
CO[C@@H]1CCC[C@@H]([N+](=O)[O-])N1	0.110
CO[C@@H]1CCC[C@H]([N+](=O)[O-])N1	0.000

C13H27N3O4 (±0.013 eV):

isomer	ΔH relative to the lowest isomer listed (eV)
CO[C@@H]1C[C@@H](CN)[C@@H](O)[C@H](CCO)[C@]1(CN)NC(C)=O	0.267
CO[C@@H]1C[C@@H](CN)[C@@H](O)[C@@H](CCO)[C@]1(CN)NC(C)=O	0.174
CO[C@@H]1C[C@@H](CN)[C@@H](O)[C@H](CCO)[C@@]1(CN)NC(C)=O	0.065
CO[C@@H]1C[C@@H](CN)[C@@H](O)[C@@H](CCO)[C@@]1(CN)NC(C)=O	0.000

C7H10ClNS (±0.009 eV):

isomer	ΔH relative to the lowest isomer listed (eV)
N#C[C@@H]1C[C@H](Cl)CC[C@@H]1S	0.060
N#C[C@@H]1C[C@H](Cl)CC[C@H]1S	0.022
N#C[C@@H]1C[C@@H](Cl)CC[C@H]1S	0.001
N#C[C@@H]1C[C@@H](Cl)CC[C@@H]1S	0.000